# Computed geometry and vibrations of CN(C)COC(=N)C[SiH3], C5H14N2OSi (isolated molecules, Å, at the energy minimum)

Frequencies (harmonic, cm-1): 14, 53, 54, 102, 136, 157, 211, 237, 242, 258, 378, 421, 453, 518, 531, 560, 605, 682, 799, 838, 858, 874, 933, 948, 964, 967, 972, 1044, 1077, 1105, 1121, 1124, 1144, 1194, 1199, 1238, 1355, 1359, 1369, 1433, 1445, 1453, 1472, 1489, 1501, 1509, 1514, 1530, 1691, 2254, 2259, 2270, 2989, 2991, 3058, 3077, 3082, 3082, 3117, 3123, 3126, 3139, 3524
Zero-point energy: 504 kJ/mol
Entropy at 298.15 K (vibrations below 60 cm^-1 counted as 60): 451.0 J/(mol K)
Rotational constants (GHz): 2.161, 0.710, 0.615

23
CN(C)COC(=N)C[SiH3] C5H14N2OSi
C 2.2478 -0.1207 -1.0569
H 2.2697 -0.1812 1.7086
H -3.3101 -1.8517 0.4940
H -2.7688 -1.3815 -1.1201
H -1.6265 0.9245 2.1428
O -0.0002 -0.0065 -0.4243
H -1.6769 0.6596 -1.4368
N -2.1956 -0.0953 0.4161
H -0.9009 -0.6884 2.0010
C -2.4794 -1.4334 -0.0720
C -1.8059 -0.0983 1.8153
H 2.0732 -1.1956 -1.1222
C 0.9385 0.5990 -1.1685
C -1.3123 0.6318 -0.4124
Si 3.1141 0.2359 0.5756
H 3.3943 1.6808 0.6769
H 2.9013 0.1700 -1.8788
H -2.6177 -0.5127 2.4109
H 4.3877 -0.5088 0.6145
N 0.6735 1.6588 -1.8211
H 1.4986 1.9748 -2.3186
H -1.1839 1.6473 -0.0443
H -1.6205 -2.1085 0.0203